Electron affinities of radicals, calculated (isolated molecules, 298.15 K, from a machine-learned potential, ±2 kJ/mol)

radical	anion	electron affinity (kJ/mol)
CN(C)[C](O)C(=O)CO	CN(C)[C-](O)C(=O)CO	148
C[C](O)C(=O)CO	C[C-](O)C(=O)CO	157
CN(C)C(O)C(=O)[CH]O	CN(C)C(O)C(=O)[CH-]O	173
CC(O)C(=O)[CH]O	CC(O)C(=O)[CH-]O	175
COc1ccc(C(O)C(=O)[CH]O)cc1	COc1ccc(C(O)C(=O)[CH-]O)cc1	187
COc1ccc([C](O)C(=O)CO)cc1	COc1ccc([C-](O)C(=O)CO)cc1	189
CS(=O)C(O)C(=O)[CH]O	CS(=O)C(O)C(=O)[CH-]O	225
CS(=O)[C](O)C(=O)CO	CS(=O)[C-](O)C(=O)CO	234
[CH2]S(=O)C(O)C(=O)CO	[CH2-]S(=O)C(O)C(=O)CO	258
CC([O])C(=O)CO	CC([O-])C(=O)CO	285
CC(O)C(=O)C[O]	CC(O)C(=O)C[O-]	287
COc1ccc(C([O])C(=O)CO)cc1	COc1ccc(C([O-])C(=O)CO)cc1	303